## Bond strengths, computed (gas phase, 298.15 K, ±0.5 kcal/mol)

### O=CCC(=O)C=CBr

{"bond": "C-H", "radicals_formed": "O=CCC(=O)[C]=CBr + hydrogen atom, [H]", "bond_dissociation_enthalpy_kcal_per_mol": 110.0}
{"bond": "C-H", "radicals_formed": "O=CCC(=O)C=[C]Br + hydrogen atom, [H]", "bond_dissociation_enthalpy_kcal_per_mol": 108.0}
{"bond": "C-C", "radicals_formed": "O=[C]CC=O + [CH]=CBr", "bond_dissociation_enthalpy_kcal_per_mol": 95.0}
{"bond": "C-H", "radicals_formed": "O=C[CH]C(=O)C=CBr + hydrogen atom, [H]", "bond_dissociation_enthalpy_kcal_per_mol": 90.7}
{"bond": "C-H", "radicals_formed": "O=[C]CC(=O)C=CBr + hydrogen atom, [H]", "bond_dissociation_enthalpy_kcal_per_mol": 89.9}
{"bond": "C-Br", "radicals_formed": "[CH]=CC(=O)CC=O + bromine atom, [Br]", "bond_dissociation_enthalpy_kcal_per_mol": 79.6}
{"bond": "C-C", "radicals_formed": "formyl radical, [CH]=O + [CH2]C(=O)C=CBr", "bond_dissociation_enthalpy_kcal_per_mol": 75.6}
{"bond": "C-C", "radicals_formed": "[CH2]C=O + O=[C]C=CBr", "bond_dissociation_enthalpy_kcal_per_mol": 75.4}

### COc1cccc(S(=O)(=O)NCS(C)(=O)=O)c1

{"bond": "C-H", "radicals_formed": "COc1cc[c]c(S(=O)(=O)NCS(C)(=O)=O)c1 + hydrogen atom, [H]", "bond_dissociation_enthalpy_kcal_per_mol": 115.2}
{"bond": "C-H", "radicals_formed": "COc1[c]c(S(=O)(=O)NCS(C)(=O)=O)ccc1 + hydrogen atom, [H]", "bond_dissociation_enthalpy_kcal_per_mol": 114.5}
{"bond": "C-H", "radicals_formed": "COc1[c]ccc(S(=O)(=O)NCS(C)(=O)=O)c1 + hydrogen atom, [H]", "bond_dissociation_enthalpy_kcal_per_mol": 113.7}
{"bond": "C-H", "radicals_formed": "COc1c[c]cc(S(=O)(=O)NCS(C)(=O)=O)c1 + hydrogen atom, [H]", "bond_dissociation_enthalpy_kcal_per_mol": 113.3}
{"bond": "C-H", "radicals_formed": "[CH2]S(=O)(=O)CNS(=O)(=O)c1cccc(OC)c1 + hydrogen atom, [H]", "bond_dissociation_enthalpy_kcal_per_mol": 104.7}
{"bond": "N-H", "radicals_formed": "COc1cccc(S(=O)(=O)[N]CS(C)(=O)=O)c1 + hydrogen atom, [H]", "bond_dissociation_enthalpy_kcal_per_mol": 104.5}
{"bond": "C-O", "radicals_formed": "methoxy radical, C[O] + CS(=O)(=O)CNS(=O)(=O)c1c[c]ccc1", "bond_dissociation_enthalpy_kcal_per_mol": 103.2}
{"bond": "C-H", "radicals_formed": "[CH2]Oc1cccc(S(=O)(=O)NCS(C)(=O)=O)c1 + hydrogen atom, [H]", "bond_dissociation_enthalpy_kcal_per_mol": 98.7}
{"bond": "C-H", "radicals_formed": "COc1cccc(S(=O)(=O)N[CH]S(C)(=O)=O)c1 + hydrogen atom, [H]", "bond_dissociation_enthalpy_kcal_per_mol": 93.9}
{"bond": "C-N", "radicals_formed": "COc1cccc(S([NH])(=O)=O)c1 + [CH2]S(C)(=O)=O", "bond_dissociation_enthalpy_kcal_per_mol": 91.6}
{"bond": "C-S", "radicals_formed": "COc1c[c]ccc1 + CS(=O)(=O)CN[S](=O)=O", "bond_dissociation_enthalpy_kcal_per_mol": 87.2}
{"bond": "N-S", "radicals_formed": "COc1cccc([S](=O)=O)c1 + CS(=O)(=O)C[NH]", "bond_dissociation_enthalpy_kcal_per_mol": 74.2}
{"bond": "C-S", "radicals_formed": "COc1cccc(S(=O)(=O)NC[S](=O)=O)c1 + methyl radical, [CH3]", "bond_dissociation_enthalpy_kcal_per_mol": 70.6}
{"bond": "C-O", "radicals_formed": "methyl radical, [CH3] + CS(=O)(=O)CNS(=O)(=O)c1cccc([O])c1", "bond_dissociation_enthalpy_kcal_per_mol": 68.6}
{"bond": "C-S", "radicals_formed": "[CH2]NS(=O)(=O)c1cccc(OC)c1 + C[S](=O)=O", "bond_dissociation_enthalpy_kcal_per_mol": 66.5}

### NCCSCBr

{"bond": "N-H", "radicals_formed": "[NH]CCSCBr + hydrogen atom, [H]", "bond_dissociation_enthalpy_kcal_per_mol": 100.0}
{"bond": "C-H", "radicals_formed": "NC[CH]SCBr + hydrogen atom, [H]", "bond_dissociation_enthalpy_kcal_per_mol": 95.1}
{"bond": "C-H", "radicals_formed": "NCCS[CH]Br + hydrogen atom, [H]", "bond_dissociation_enthalpy_kcal_per_mol": 92.6}
{"bond": "C-H", "radicals_formed": "N[CH]CSCBr + hydrogen atom, [H]", "bond_dissociation_enthalpy_kcal_per_mol": 89.1}
{"bond": "C-N", "radicals_formed": "amino radical, [NH2] + [CH2]CSCBr", "bond_dissociation_enthalpy_kcal_per_mol": 85.1}
{"bond": "C-C", "radicals_formed": "[CH2]N + [CH2]SCBr", "bond_dissociation_enthalpy_kcal_per_mol": 77.1}
{"bond": "C-S", "radicals_formed": "[CH2]CN + [S]CBr", "bond_dissociation_enthalpy_kcal_per_mol": 76.8}
{"bond": "C-S", "radicals_formed": "NCC[S] + [CH2]Br", "bond_dissociation_enthalpy_kcal_per_mol": 72.9}
{"bond": "C-Br", "radicals_formed": "[CH2]SCCN + bromine atom, [Br]", "bond_dissociation_enthalpy_kcal_per_mol": 62.9}

### O=C(C=CS)Cc1ccc(C(F)(F)F)cc1

{"bond": "C-F", "radicals_formed": "O=C(C=CS)Cc1ccc([C](F)F)cc1 + fluorine atom, [F]", "bond_dissociation_enthalpy_kcal_per_mol": 119.1}
{"bond": "C-H", "radicals_formed": "O=C(C=CS)Cc1c[c]c(C(F)(F)F)cc1 + hydrogen atom, [H]", "bond_dissociation_enthalpy_kcal_per_mol": 114.2}
{"bond": "C-H", "radicals_formed": "O=C(C=CS)Cc1[c]cc(C(F)(F)F)cc1 + hydrogen atom, [H]", "bond_dissociation_enthalpy_kcal_per_mol": 113.2}
{"bond": "C-H", "radicals_formed": "O=C([C]=CS)Cc1ccc(C(F)(F)F)cc1 + hydrogen atom, [H]", "bond_dissociation_enthalpy_kcal_per_mol": 110.9}
{"bond": "C-C", "radicals_formed": "O=C(C=CS)Cc1cc[c]cc1 + F[C](F)F", "bond_dissociation_enthalpy_kcal_per_mol": 110.7}
{"bond": "C-H", "radicals_formed": "O=C(C=[C]S)Cc1ccc(C(F)(F)F)cc1 + hydrogen atom, [H]", "bond_dissociation_enthalpy_kcal_per_mol": 106.5}
{"bond": "C-C", "radicals_formed": "O=[C]Cc1ccc(C(F)(F)F)cc1 + [CH]=CS", "bond_dissociation_enthalpy_kcal_per_mol": 100.1}
{"bond": "C-C", "radicals_formed": "[CH2]C(=O)C=CS + FC(F)(F)c1cc[c]cc1", "bond_dissociation_enthalpy_kcal_per_mol": 96.7}
{"bond": "C-S", "radicals_formed": "[CH]=CC(=O)Cc1ccc(C(F)(F)F)cc1 + sulfanyl radical, [SH]", "bond_dissociation_enthalpy_kcal_per_mol": 89.7}
{"bond": "C-H", "radicals_formed": "O=C([CH]c1ccc(C(F)(F)F)cc1)C=CS + hydrogen atom, [H]", "bond_dissociation_enthalpy_kcal_per_mol": 83.5}
{"bond": "S-H", "radicals_formed": "O=C(C=C[S])Cc1ccc(C(F)(F)F)cc1 + hydrogen atom, [H]", "bond_dissociation_enthalpy_kcal_per_mol": 81.3}
{"bond": "C-C", "radicals_formed": "O=[C]C=CS + [CH2]c1ccc(C(F)(F)F)cc1", "bond_dissociation_enthalpy_kcal_per_mol": 72.8}

### N#CCC(=O)OC(=O)CC#N

{"bond": "C-C", "radicals_formed": "[C]#N + [CH2]C(=O)OC(=O)CC#N", "bond_dissociation_enthalpy_kcal_per_mol": 111.1}
{"bond": "C-H", "radicals_formed": "N#C[CH]C(=O)OC(=O)CC#N + hydrogen atom, [H]", "bond_dissociation_enthalpy_kcal_per_mol": 91.8}
{"bond": "C-O", "radicals_formed": "N#CC[C]=O + N#CCC([O])=O", "bond_dissociation_enthalpy_kcal_per_mol": 91.5}
{"bond": "C-C", "radicals_formed": "[CH2]C#N + N#CCC(=O)O[C]=O", "bond_dissociation_enthalpy_kcal_per_mol": 80.1}

### COC(=O)c1nccc(N(C)C)n1

{"bond": "C-H", "radicals_formed": "COC(=O)c1nc[c]c(N(C)C)n1 + hydrogen atom, [H]", "bond_dissociation_enthalpy_kcal_per_mol": 112.6}
{"bond": "C-H", "radicals_formed": "COC(=O)c1n[c]cc(N(C)C)n1 + hydrogen atom, [H]", "bond_dissociation_enthalpy_kcal_per_mol": 107.2}
{"bond": "C-N", "radicals_formed": "COC(=O)c1n[c]ccn1 + C[N]C", "bond_dissociation_enthalpy_kcal_per_mol": 100.3}
{"bond": "C-H", "radicals_formed": "[CH2]OC(=O)c1nccc(N(C)C)n1 + hydrogen atom, [H]", "bond_dissociation_enthalpy_kcal_per_mol": 99.4}
{"bond": "C-O", "radicals_formed": "methoxy radical, C[O] + CN(C)c1ccnc([C]=O)n1", "bond_dissociation_enthalpy_kcal_per_mol": 98.4}
{"bond": "C-C", "radicals_formed": "CO[C]=O + CN(C)c1ccn[c]n1", "bond_dissociation_enthalpy_kcal_per_mol": 97.4}
{"bond": "C-H", "radicals_formed": "[CH2]N(C)c1ccnc(C(=O)OC)n1 + hydrogen atom, [H]", "bond_dissociation_enthalpy_kcal_per_mol": 91.2}
{"bond": "C-O", "radicals_formed": "methyl radical, [CH3] + CN(C)c1ccnc(C([O])=O)n1", "bond_dissociation_enthalpy_kcal_per_mol": 85.4}
{"bond": "C-N", "radicals_formed": "C[N]c1ccnc(C(=O)OC)n1 + methyl radical, [CH3]", "bond_dissociation_enthalpy_kcal_per_mol": 80.0}